**Heart of single atoms of C, H, N and O, C5H5N5O5, computed**

Start (Å):
C 0.04 1.33 -0.02
N 0.71 2.33 -0.06
O 1.65 2.97 -0.06
H 2.82 2.85 -0.03
C 3.88 2.14 0.03
N 4.08 0.99 0.02
O 3.59 -0.23 -0.02
H 2.88 -1.14 0.03
C 2.12 -2.00 0.04
N 1.08 -3.01 0.04
O 0.28 -3.84 0.06
H -1.11 -2.89 0.02
C -1.94 -1.91 -0.05
N -2.93 -1.06 -0.04
O -3.78 -0.21 -0.06
H -4.08 0.97 -0.01
C -3.79 2.10 -0.12
N -2.77 2.84 -0.04
O -1.60 3.05 0.02
H -0.70 2.37 0.04

Relaxed: 5 CHNO
Energy released: 282 kcal/mol, ±2%

Relaxed positions (Å):
C (0.23, 4.21, -0.02); N (1.39, 4.18, -0.07); O (2.60, 4.16, -0.13); H (3.43, 2.44, -0.12); C (3.76, 1.41, -0.11); N (4.04, 0.29, -0.08); O (4.36, -0.88, -0.05); H (2.96, -2.17, -0.02); C (2.10, -2.82, -0.00); N (1.14, -3.47, 0.01); O (0.14, -4.17, 0.03); H (-1.53, -3.25, 0.02); C (-2.40, -2.63, 0.01); N (-3.31, -1.91, -0.00); O (-4.27, -1.16, -0.01); H (-3.90, 0.71, 0.03); C (-3.57, 1.73, 0.06); N (-3.15, 2.81, 0.09); O (-2.73, 3.96, 0.13); H (-0.84, 4.19, 0.03)